**Tautomeric equilibria, calculated (gas phase, 298.15 K, ±0.03 eV)**

tautomer A: tautomer B; ΔH (A to B) (eV); ΔG (A to B) (eV)
CC=C(O)Nc1cccc(NC(C)=O)c1: CCC(=O)Nc1cccc(NC(C)=O)c1; -1.028; -1.028
CCC(O)=Nc1cccc(NC(C)=O)c1: CCC(=O)Nc1cccc(NC(C)=O)c1; -0.493; -0.506
CC=C(O)Nc1cccc(N=C(C)O)c1: CCC(=O)Nc1cccc(NC(C)=O)c1; -1.482; -1.506
CCC(O)=Nc1cccc(N=C(C)O)c1: CCC(=O)Nc1cccc(NC(C)=O)c1; -0.942; -0.975